Interaction energies (calculated, gas phase, molecules kept rigid in the shapes that they have in contact, zero with the same shapes far apart, ±0.4 kJ/mol)

**CC=O and O=c1cccc[nH]1, O···H**

distance (Å): energy (kJ/mol)
1.47: -16
1.67: -40
1.87: -45
2.07: -42
2.27: -37
2.57: -28
2.87: -21
3.37: -13
3.87: -9
4.87: -4
5.87: -2
7.87: -1

**C[C@@H](F)CC#N and CC=O, C···C**

2.84: -13
3.04: -23
3.24: -25
3.44: -24
3.64: -21
3.94: -17
4.24: -13
4.74: -9
5.24: -6
6.24: -3
7.24: -2
9.24: -1

**CCC/N=C/[SiH3] and Cl, N···H**

1.32: -18
1.52: -40
1.72: -44
1.92: -42
2.12: -36
2.42: -28
2.72: -21
3.22: -12
3.72: -7
4.72: -3
5.72: -1
7.72: 0